**Proton affinities of CCc1cnc(F)nc1, calculated (gas phase, 298.15 K, from a machine-learned potential, ±0.5 kcal/mol)**

ion formed: atom | proton affinity (kcal/mol)
- CCc1cnc(F)[nH+]c1: N | 207.8